Tautomers, computed (isolated molecules, 298.15 K, from a machine-learned potential, ±0.02 eV)

| tautomer A | tautomer B | ΔH (A to B) (eV) | ΔG (A to B) (eV) |
| --- | --- | --- | --- |
| O=C(O)C1C=C(B(O)O)C1 | OB(O)C1=CC(=C(O)O)C1 | 1.000 | 0.977 |